Heats of reaction, calculated (isolated molecules, 298.15 K, machine-learned potential, ±0.05 eV)

reaction	heat of reaction (eV)	Gibbs energy of reaction (eV)
CC(C(=O)CCO)(C(=NO)c1cccnc1B(O)O)c1nccs1 → C=CC(=O)C(C)(C(=NO)c1cccnc1B(O)O)c1nccs1 + water (O)	0.514	0.013
CC(C(=O)CCO)(C(=NO)c1cccnc1B(O)O)c1nccs1 + nitric acid (O[N+](=O)[O-]) → CC(C(=O)CCO)(C(=NO)c1cc([N+](=O)[O-])cnc1B(O)O)c1nccs1 + water (O)	-0.967	-0.911
CC(C(=O)CCO)(C(=NO)c1cccnc1B(O)O)c1nccs1 + methane (C) → ethane (CC) + O=C(CCO)C(C(=NO)c1cccnc1B(O)O)c1nccs1	0.219	0.153
CC(C(=O)Nc1ccc(C=NO)cc1)n1cnc2ccccc21 + chlorine (ClCl) → CC(C(=O)Nc1ccc(C=NO)cc1)n1cnc2cccc(Cl)c21 + hydrogen chloride (Cl)	-1.177	-1.130
CC(C(=O)Nc1ccc(C=NO)cc1)n1cnc2ccccc21 + methane (C) → CC(C)n1cnc2ccccc21 + O=CNc1ccc(C=NO)cc1	0.366	0.211
CC(C(=O)Nc1ccc(C=NO)cc1)n1cnc2ccccc21 + methane (C) → ethane (CC) + O=C(Cn1cnc2ccccc21)Nc1ccc(C=NO)cc1	0.300	0.253
CC(C(=O)Nc1ccc(C=NO)cc1)n1cnc2ccccc21 + chlorine (ClCl) → O=C(Nc1ccc(C=NO)cc1)C(CCl)n1cnc2ccccc21 + hydrogen chloride (Cl)	-1.162	-1.133
CC(C)(C#Cc1cccc2ccccc12)n1nccn1 + chlorine (ClCl) → CC(C)(C#Cc1ccc(Cl)c2ccccc12)n1nccn1 + hydrogen chloride (Cl)	-1.269	-1.238
CC(C)(C#Cc1cccc2ccccc12)n1nccn1 + methane (C) → C#CC(C)(C)n1nccn1 + 1-methylnaphthalene (Cc1cccc2ccccc12)	0.425	0.306
CC(C)(C#Cc1cccc2ccccc12)n1nccn1 + hydrogen ([H][H]) → CC(C)(C=Cc1cccc2ccccc12)n1nccn1	-1.702	-1.300
CC(C)(C#Cc1cccc2ccccc12)n1nccn1 + nitric acid (O[N+](=O)[O-]) → CC(C)(C#Cc1ccc([N+](=O)[O-])c2ccccc12)n1nccn1 + water (O)	-1.156	-1.086